# Conformers of CS[C@H]1CC=CCC1 (computed, isolated molecules, atoms numbered as in the SMILES, hydrogens last, ±0.1 kcal/mol)

conformer,shape,ΔE (kcal/mol)
1,C1-S2-C3-C4 165°,0.00
2,C1-S2-C3-C4 66°,0.20
3,C1-S2-C3-C4 -72°,0.57
4,C1-S2-C3-C4 74°,1.09
5,C1-S2-C3-C4 -38°,2.37